**Effects of one substituent, computed (isolated molecules, 298.15 K, ±0.6 kcal/mol)**

Deprotonation enthalpy:

{"substituent": "methylsulfonyl", "molecule": "CC(=O)CS(=O)(=O)NCS(C)(=O)=O", "product": "CC(=O)CS(=O)(=O)[N-]CS(C)(=O)=O", "deprotonation_enthalpy_kcal_per_mol": 324.0}
{"substituent": "trifluoromethyl", "molecule": "CC(=O)CS(=O)(=O)NCC(F)(F)F", "product": "CC(=O)CS(=O)(=O)[N-]CC(F)(F)F", "deprotonation_enthalpy_kcal_per_mol": 330.1}
{"substituent": "carbamoyl", "molecule": "CC(=O)CS(=O)(=O)NCC(N)=O", "product": "CC(=O)CS(=O)(=O)[N-]CC(N)=O", "deprotonation_enthalpy_kcal_per_mol": 330.6}
{"substituent": "acetoxy", "molecule": "CC(=O)CS(=O)(=O)NCOC(C)=O", "product": "CC(=O)CS(=O)(=O)[N-]COC(C)=O", "deprotonation_enthalpy_kcal_per_mol": 332.3}
{"substituent": "chloro", "molecule": "CC(=O)CS(=O)(=O)NCCl", "product": "CC(=O)CS(=O)(=O)[N-]CCl", "deprotonation_enthalpy_kcal_per_mol": 332.5}
{"substituent": "acetamido", "molecule": "CC(=O)CS(=O)(=O)NCNC(C)=O", "product": "CC(=O)CS(=O)(=O)[N-]CNC(C)=O", "deprotonation_enthalpy_kcal_per_mol": 333.1}
{"substituent": "mercapto", "molecule": "CC(=O)CS(=O)(=O)NCS", "product": "CC(=O)CS(=O)(=O)[N-]CS", "deprotonation_enthalpy_kcal_per_mol": 333.2}
{"substituent": "acetyl", "molecule": "CC(=O)CNS(=O)(=O)CC(C)=O", "product": "CC(=O)C[N-]S(=O)(=O)CC(C)=O", "deprotonation_enthalpy_kcal_per_mol": 334.5}
{"substituent": "methylthio", "molecule": "CSCNS(=O)(=O)CC(C)=O", "product": "CSC[N-]S(=O)(=O)CC(C)=O", "deprotonation_enthalpy_kcal_per_mol": 335.1}
{"substituent": "hydroxymethyl", "molecule": "CC(=O)CS(=O)(=O)NCCO", "product": "CC(=O)CS(=O)(=O)[N-]CCO", "deprotonation_enthalpy_kcal_per_mol": 336.1}
{"substituent": "methoxy", "molecule": "COCNS(=O)(=O)CC(C)=O", "product": "COC[N-]S(=O)(=O)CC(C)=O", "deprotonation_enthalpy_kcal_per_mol": 336.4}
{"substituent": "ethynyl", "molecule": "C#CCNS(=O)(=O)CC(C)=O", "product": "C#CC[N-]S(=O)(=O)CC(C)=O", "deprotonation_enthalpy_kcal_per_mol": 336.9}
{"substituent": "dimethylamino", "molecule": "CC(=O)CS(=O)(=O)NCN(C)C", "product": "CC(=O)CS(=O)(=O)[N-]CN(C)C", "deprotonation_enthalpy_kcal_per_mol": 338.1}
{"substituent": "phenyl", "molecule": "CC(=O)CS(=O)(=O)NCc1ccccc1", "product": "CC(=O)CS(=O)(=O)[N-]Cc1ccccc1", "deprotonation_enthalpy_kcal_per_mol": 338.5}
{"substituent": "vinyl", "molecule": "C=CCNS(=O)(=O)CC(C)=O", "product": "C=CC[N-]S(=O)(=O)CC(C)=O", "deprotonation_enthalpy_kcal_per_mol": 338.5}
{"substituent": "amino", "molecule": "CC(=O)CS(=O)(=O)NCN", "product": "CC(=O)CS(=O)(=O)[N-]CN", "deprotonation_enthalpy_kcal_per_mol": 338.8}
{"substituent": "isopropyl", "molecule": "CC(=O)CS(=O)(=O)NCC(C)C", "product": "CC(=O)CS(=O)(=O)[N-]CC(C)C", "deprotonation_enthalpy_kcal_per_mol": 339.8}
{"substituent": "cyclopropyl", "molecule": "CC(=O)CS(=O)(=O)NCC1CC1", "product": "CC(=O)CS(=O)(=O)[N-]CC1CC1", "deprotonation_enthalpy_kcal_per_mol": 340.0}
{"substituent": "ethyl", "molecule": "CCCNS(=O)(=O)CC(C)=O", "product": "CCC[N-]S(=O)(=O)CC(C)=O", "deprotonation_enthalpy_kcal_per_mol": 340.4}
{"substituent": "H", "molecule": "CNS(=O)(=O)CC(C)=O", "product": "C[N-]S(=O)(=O)CC(C)=O", "deprotonation_enthalpy_kcal_per_mol": 341.4}

Proton affinity:

{"substituent": "H", "molecule": "C=CC(OC(C)=O)S(C)(=O)=O", "product": "C=CC(OC(C)=[OH+])S(C)(=O)=O", "proton_affinity_kcal_per_mol": 199.2}
{"substituent": "chloromethyl", "molecule": "C=CC(OC(=O)CCCl)S(C)(=O)=O", "product": "C=CC(OC(=[OH+])CCCl)S(C)(=O)=O", "proton_affinity_kcal_per_mol": 199.2}
{"substituent": "2-thienyl", "molecule": "C=CC(OC(=O)Cc1cccs1)S(C)(=O)=O", "product": "C=CC(OC(=[OH+])Cc1cccs1)S(C)(=O)=O", "proton_affinity_kcal_per_mol": 201.3}
{"substituent": "formyl", "molecule": "C=CC(OC(=O)CC=O)S(C)(=O)=O", "product": "C=CC(OC(=[OH+])CC=O)S(C)(=O)=O", "proton_affinity_kcal_per_mol": 201.3}
{"substituent": "carboxy", "molecule": "C=CC(OC(=O)CC(=O)O)S(C)(=O)=O", "product": "C=CC(OC(=[OH+])CC(=O)O)S(C)(=O)=O", "proton_affinity_kcal_per_mol": 203.7}
{"substituent": "silyl", "molecule": "C=CC(OC(=O)C[SiH3])S(C)(=O)=O", "product": "C=CC(OC(=[OH+])C[SiH3])S(C)(=O)=O", "proton_affinity_kcal_per_mol": 204.3}